## Conformers, calculated (isolated molecules, atoms numbered as in the SMILES, hydrogens last, ±0.4 kJ/mol)

### CC(C)n1cc(N(C)C)cn1

conformer	shape	relative energy (kJ/mol)
1	C1-C2-N4-C5 -122°; C5-C6-N7-C8 -147°	0.0
2	C1-C2-N4-C5 59°; C5-C6-N7-C8 -148°	2.0

### CC(C)n1cc2cc(CO)ccc2n1

conformer	shape	relative energy (kJ/mol)
1	C1-C2-N4-C5 -117°; C7-C8-C9-O10 -117°; C8-C9-O10-H26 50°	0.0
2	C1-C2-N4-C5 -59°; C7-C8-C9-O10 -118°; C8-C9-O10-H26 51°	3.7
3	C1-C2-N4-C5 121°; C7-C8-C9-O10 0°; C8-C9-O10-H26 -178°	5.0
4	C1-C2-N4-C5 -119°; C7-C8-C9-O10 -123°; C8-C9-O10-H26 -171°	6.2
5	C1-C2-N4-C5 -67°; C7-C8-C9-O10 0°; C8-C9-O10-H26 179°	8.6